# Conformers, computed (isolated molecules, atoms numbered as in the SMILES, hydrogens last, ±0.1 kcal/mol)

## CO[C@H]1C(=O)NC(=O)[C@@H]1N

conformer: shape | energy above the lowest (kcal/mol)
- 1: C1-O2-C3-C4 79°; C7-C9-N10-H17 160° | 0.00
- 2: C1-O2-C3-C4 82°; C7-C9-N10-H17 -51° | 1.18
- 3: C1-O2-C3-C4 171°; C7-C9-N10-H17 156° | 2.07
- 4: C1-O2-C3-C4 -51°; C7-C9-N10-H17 167° | 2.25
- 5: C1-O2-C3-C4 -53°; C7-C9-N10-H17 -53° | 4.70

18
CO[C@H]1C(=O)NC(=O)[C@@H]1N conformer 1, 0.00 kcal/mol
C -0.3407 2.6046 -0.4820
O -0.0554 1.2874 -0.9368
C -0.0243 0.3461 0.0921
C -1.4093 -0.1221 0.5544
O -2.4026 0.5353 0.7211
N -1.3026 -1.4872 0.7782
C -0.0969 -2.0287 0.3721
O 0.2676 -3.1607 0.5549
C 0.6592 -0.9357 -0.3631
N 2.0706 -1.0063 -0.0609
H 0.4159 2.9275 0.2379
H -1.3270 2.6576 -0.0252
H -0.3035 3.2462 -1.3564
H 0.5044 0.7321 0.9734
H -2.0396 -2.0355 1.1928
H 0.4137 -1.0637 -1.4262
H 2.6086 -0.5205 -0.7644
H 2.3620 -1.9763 -0.0618

18
CO[C@H]1C(=O)NC(=O)[C@@H]1N conformer 2, 1.18 kcal/mol
C 1.3471 1.5640 1.7229
O 0.3248 1.4051 0.7484
C 0.2626 0.1178 0.2200
C -0.5106 -0.8629 1.1102
O -0.4332 -0.9953 2.3036
N -1.3285 -1.6044 0.2732
C -1.3172 -1.1829 -1.0463
O -1.8597 -1.7414 -1.9639
C -0.4971 0.1062 -1.1017
N 0.3408 0.2694 -2.2659
H 2.3242 1.3515 1.2811
H 1.3129 2.6023 2.0361
H 1.1811 0.9131 2.5795
H 1.2693 -0.2969 0.0690
H -1.8792 -2.3843 0.5975
H -1.2104 0.9328 -1.0635
H 0.9093 -0.5563 -2.4087
H -0.2361 0.3621 -3.0915

18
CO[C@H]1C(=O)NC(=O)[C@@H]1N conformer 3, 2.07 kcal/mol
C -0.7132 0.2353 2.3546
O 0.3749 0.6798 1.5706
C 0.0819 0.6759 0.2071
C 1.2152 1.3812 -0.5379
O 1.7894 2.3868 -0.2280
N 1.4459 0.6457 -1.6939
C 0.7128 -0.5172 -1.7809
O 0.6567 -1.2521 -2.7333
C -0.0115 -0.7052 -0.4561
N -1.3560 -1.1784 -0.7145
H -1.6146 0.8135 2.1363
H -0.4324 0.3764 3.3932
H -0.9227 -0.8253 2.1867
H -0.8468 1.2223 -0.0041
H 2.0734 0.9538 -2.4194
H 0.6092 -1.3936 0.1330
H -1.7304 -1.6745 0.0813
H -1.3315 -1.8244 -1.4949

18
CO[C@H]1C(=O)NC(=O)[C@@H]1N conformer 4, 2.25 kcal/mol
C 0.4110 2.1737 -0.8145
O -0.6861 1.6837 -0.0593
C -0.7921 0.2945 0.0026
C -0.7356 -0.4328 -1.3463
O -1.1452 -0.0589 -2.4122
N -0.1321 -1.6581 -1.0992
C 0.3660 -1.7948 0.1839
O 0.8288 -2.7991 0.6584
C 0.2401 -0.4410 0.8612
N -0.1610 -0.6067 2.2399
H 0.3152 1.9036 -1.8659
H 0.3861 3.2539 -0.7152
H 1.3661 1.8095 -0.4286
H -1.7763 0.0834 0.4268
H -0.0803 -2.3918 -1.7881
H 1.2172 0.0433 0.7287
H -0.0361 0.2547 2.7525
H 0.4145 -1.3171 2.6753

## CO[C@H]1C(=O)NC(=O)[C@H]1N(C)C

- 1: C1-O2-C3-C4 79°; C7-C9-N10-C11 43° | 0.00
- 2: C1-O2-C3-C4 77°; C7-C9-N10-C11 53° | 0.41
- 3: C1-O2-C3-C4 77°; C7-C9-N10-C11 171° | 0.71
- 4: C1-O2-C3-C4 -52°; C7-C9-N10-C11 -85° | 3.00

## CO[C@H]1C(=O)NC(=O)[C@@H]1N(C)C

- 1: C1-O2-C3-C4 77°; C7-C9-N10-C11 -50° | 0.00
- 2: C1-O2-C3-C4 81°; C7-C9-N10-C11 67° | 0.02
- 3: C1-O2-C3-C4 80°; C7-C9-N10-C11 174° | 0.36
- 4: C1-O2-C3-C4 -53°; C7-C9-N10-C11 81° | 2.07
- 5: C1-O2-C3-C4 164°; C7-C9-N10-C11 173° | 2.81

## CO[C@H]1C(=O)NC(=O)[C@H]1NC(C)=O

- 1: C1-O2-C3-C4 82°; C7-C9-N10-C11 -180°; C9-N10-C11-C12 -178° | 0.00
- 2: C1-O2-C3-C4 75°; C7-C9-N10-C11 -108°; C9-N10-C11-C12 176° | 0.20
- 3: C1-O2-C3-C4 75°; C7-C9-N10-C11 55°; C9-N10-C11-C12 171° | 2.40
- 4: C1-O2-C3-C4 -49°; C7-C9-N10-C11 -167°; C9-N10-C11-C12 173° | 3.05
- 5: C1-O2-C3-C4 77°; C7-C9-N10-C11 -78°; C9-N10-C11-C12 -12° | 3.34